Conformers of OC/N=C/S (calculated, isolated molecules, atoms numbered as in the SMILES, hydrogens last, ±0.004 eV):

{"conformer": "1", "shape": "H6-O1-C2-N3 -51°; O1-C2-N3-C4 -123°; N3-C4-S5-H10 0°", "energy_above_the_lowest_ev": 0.000}
{"conformer": "2", "shape": "H6-O1-C2-N3 178°; O1-C2-N3-C4 0°; N3-C4-S5-H10 0°", "energy_above_the_lowest_ev": 0.002}
{"conformer": "3", "shape": "H6-O1-C2-N3 179°; O1-C2-N3-C4 0°; N3-C4-S5-H10 -180°", "energy_above_the_lowest_ev": 0.033}
{"conformer": "4", "shape": "H6-O1-C2-N3 -1°; O1-C2-N3-C4 -178°; N3-C4-S5-H10 0°", "energy_above_the_lowest_ev": 0.077}
{"conformer": "5", "shape": "H6-O1-C2-N3 0°; O1-C2-N3-C4 -179°; N3-C4-S5-H10 -180°", "energy_above_the_lowest_ev": 0.113}